## Computed conformers (gas phase, atoms numbered as in the SMILES, hydrogens last, from a machine-learned potential, ±0.1 kcal/mol)

### CC(=O)[C@@]12C[C@@H](NC(=O)[C@@H]3CCOC[C@@H]3C)NC[C@H]1CN2

conformer  shape                                                                                                                                                                                                                         ΔE (kcal/mol)
1          C1-C2-C4-C5 83°; C5-C6-N7-C8 -161°; C6-N7-C8-O9 9°; N7-C8-C10-C11 -130°; C2 on C4 axial; N21 on C4 equatorial; N7 on C6 axial; C20 on C19 equatorial; C8 on C10 axial; C16 on C15 equatorial; hydrogen bond N7-H···O3 2.07 Å  0.00
2          C1-C2-C4-C5 60°; C5-C6-N7-C8 -76°; C6-N7-C8-O9 11°; N7-C8-C10-C11 -131°; C2 on C4 axial; N21 on C4 equatorial; N7 on C6 axial; C20 on C19 equatorial; C8 on C10 axial; C16 on C15 equatorial                                  0.19
3          C1-C2-C4-C5 60°; C5-C6-N7-C8 67°; C6-N7-C8-O9 -9°; N7-C8-C10-C11 -171°                                                                                                                                                        2.04
4          C1-C2-C4-C5 -40°; C5-C6-N7-C8 -167°; C6-N7-C8-O9 4°; N7-C8-C10-C11 57°; hydrogen bond N7-H···O13 1.96 Å                                                                                                                       3.89
5          C1-C2-C4-C5 52°; C5-C6-N7-C8 -84°; C6-N7-C8-O9 -7°; N7-C8-C10-C11 -114°                                                                                                                                                       4.42

### CC(=O)[C@@]12C[C@@H](NC(=O)[C@H]3CCOC[C@@H]3C)NC[C@@H]1CN2

conformer  shape                                                                                                    ΔE (kcal/mol)
1          C1-C2-C4-C5 154°; C5-C6-N7-C8 -131°; C6-N7-C8-O9 3°; N7-C8-C10-C11 -68°; hydrogen bond N7-H···O3 2.04 Å  0.00
2          C1-C2-C4-C5 88°; C5-C6-N7-C8 -71°; C6-N7-C8-O9 8°; N7-C8-C10-C11 120°                                    0.17
3          C1-C2-C4-C5 -48°; C5-C6-N7-C8 -69°; C6-N7-C8-O9 8°; N7-C8-C10-C11 112°                                   1.92
4          C1-C2-C4-C5 89°; C5-C6-N7-C8 -85°; C6-N7-C8-O9 -10°; N7-C8-C10-C11 166°                                  2.42
5          C1-C2-C4-C5 91°; C5-C6-N7-C8 -86°; C6-N7-C8-O9 -5°; N7-C8-C10-C11 73°                                    2.72

### CC(=O)[C@@]12C[C@H](NC(=O)[C@@H]3CCOC[C@@H]3C)NC[C@@H]1CN2

conformer  shape                                                                                                  ΔE (kcal/mol)
1          C1-C2-C4-C5 93°; C5-C6-N7-C8 70°; C6-N7-C8-O9 -8°; N7-C8-C10-C11 -162°                                 0.00
2          C1-C2-C4-C5 93°; C5-C6-N7-C8 70°; C6-N7-C8-O9 -9°; N7-C8-C10-C11 3°                                    0.07
3          C1-C2-C4-C5 -57°; C5-C6-N7-C8 67°; C6-N7-C8-O9 -9°; N7-C8-C10-C11 4°                                   1.00
4          C1-C2-C4-C5 -50°; C5-C6-N7-C8 80°; C6-N7-C8-O9 0°; N7-C8-C10-C11 50°; hydrogen bond N7-H···O13 2.02 Å  3.24

### CC(=O)[C@@]12C[C@@H](O)C[C@@H]3[C@H]([N+](=O)[O-])N[C@]31NCN2C=O

conformer  shape                                                                                                                                                                                                                                                                 ΔE (kcal/mol)
1          C1-C2-C4-C5 155°; C5-C6-O7-H27 23°; C9-C10-N11-O12 78°; C17-N18-C19-O20 -170°; C2 on C4 axial; N18 on C4 equatorial; O7 on C6 axial; C10 on C9 equatorial; N14 on C15 equatorial; N16 on C15 axial; hydrogen bond O7-H···O3 1.89 Å; hydrogen bond N16-H···O13 2.12 Å  0.00
2          C1-C2-C4-C5 157°; C5-C6-O7-H27 23°; C9-C10-N11-O12 48°; C17-N18-C19-O20 11°; C2 on C4 axial; N18 on C4 equatorial; O7 on C6 axial; C10 on C9 equatorial; N14 on C15 equatorial; N16 on C15 axial; hydrogen bond O7-H···O3 1.88 Å                                      2.27
3          C1-C2-C4-C5 154°; C5-C6-O7-H27 57°; C9-C10-N11-O12 81°; C17-N18-C19-O20 -180°; hydrogen bond N16-H···O13 2.13 Å                                                                                                                                                       2.52
4          C1-C2-C4-C5 158°; C5-C6-O7-H27 -69°; C9-C10-N11-O12 81°; C17-N18-C19-O20 4°; hydrogen bond N16-H···O13 2.14 Å                                                                                                                                                         3.20
5          C1-C2-C4-C5 158°; C5-C6-O7-H27 63°; C9-C10-N11-O12 -101°; C17-N18-C19-O20 5°; hydrogen bond N16-H···O12 2.15 Å                                                                                                                                                        3.56

### CC(=O)[C@@]12C[C@@H](O)C[C@H]3[C@H]([N+](=O)[O-])N[C@@]31NCN2C=O

conformer  shape                                                                                                         ΔE (kcal/mol)
1          C1-C2-C4-C5 97°; C5-C6-O7-H27 85°; C9-C10-N11-O12 -15°; C17-N18-C19-O20 16°; hydrogen bond O7-H···O3 2.05 Å   0.00
2          C1-C2-C4-C5 107°; C5-C6-O7-H27 82°; C9-C10-N11-O12 113°; C17-N18-C19-O20 -3°; hydrogen bond O7-H···O3 1.99 Å  1.04
3          C1-C2-C4-C5 96°; C5-C6-O7-H27 83°; C9-C10-N11-O12 -65°; C17-N18-C19-O20 177°; hydrogen bond O7-H···O3 2.05 Å  1.25
4          C1-C2-C4-C5 -110°; C5-C6-O7-H27 -53°; C9-C10-N11-O12 -65°; C17-N18-C19-O20 -14°                               3.36

### CC(=O)[C@@]12C[C@H]([N+](=O)[O-])C[C@@](Br)([N+](=O)[O-])[C@@]1(C)CCCN2CCO

conformer  shape                                                                                                                                                                                                                                                                                                                                                   ΔE (kcal/mol)
1          C1-C2-C4-C5 28°; C5-C6-N7-O8 -85°; C10-C11-N13-O14 24°; C20-N21-C22-C23 -90°; N21-C22-C23-O24 -70°; C2 on C4 axial; N21 on C4 equatorial; N7 on C6 equatorial; Br12 on C11 equatorial; N13 on C11 axial; C17 on C16 axial; C18 on C16 equatorial; C2 on C4 axial; C5 on C4 equatorial; C11 on C16 equatorial; C17 on C16 axial; C22 on N21 equatorial   0.00
2          C1-C2-C4-C5 23°; C5-C6-N7-O8 85°; C10-C11-N13-O14 -160°; C20-N21-C22-C23 -114°; N21-C22-C23-O24 54°; C2 on C4 axial; N21 on C4 equatorial; N7 on C6 equatorial; Br12 on C11 equatorial; N13 on C11 axial; C17 on C16 axial; C18 on C16 equatorial; C2 on C4 axial; C5 on C4 equatorial; C11 on C16 equatorial; C17 on C16 axial; C22 on N21 equatorial  0.13
3          C1-C2-C4-C5 25°; C5-C6-N7-O8 99°; C10-C11-N13-O14 24°; C20-N21-C22-C23 -85°; N21-C22-C23-O24 178°; C2 on C4 axial; N21 on C4 equatorial; N7 on C6 equatorial; Br12 on C11 equatorial; N13 on C11 axial; C17 on C16 axial; C18 on C16 equatorial; C2 on C4 axial; C5 on C4 equatorial; C11 on C16 equatorial; C17 on C16 axial; C22 on N21 equatorial    0.95
4          C1-C2-C4-C5 30°; C5-C6-N7-O8 -93°; C10-C11-N13-O14 23°; C20-N21-C22-C23 -93°; N21-C22-C23-O24 66°; C2 on C4 axial; N21 on C4 equatorial; N7 on C6 equatorial; Br12 on C11 equatorial; N13 on C11 axial; C17 on C16 axial; C18 on C16 equatorial; C2 on C4 axial; C5 on C4 equatorial; C11 on C16 equatorial; C17 on C16 axial; C22 on N21 equatorial    1.09
5          C1-C2-C4-C5 23°; C5-C6-N7-O8 -83°; C10-C11-N13-O14 -158°; C20-N21-C22-C23 46°; N21-C22-C23-O24 161°; C2 on C4 axial; N21 on C4 equatorial; N7 on C6 equatorial; Br12 on C11 equatorial; N13 on C11 axial; C17 on C16 axial; C18 on C16 equatorial; C2 on C4 axial; C5 on C4 equatorial; C11 on C16 equatorial; C17 on C16 axial; C22 on N21 equatorial  2.74